Calculated conformers of C#C/C(=C/C=C)C1CC1 (gas phase, atoms numbered as in the SMILES, hydrogens last, from a machine-learned potential, ±0.4 kJ/mol):

conformer: shape, ΔE (kJ/mol)
1: C3-C4-C5-C6 179°; C2-C3-C7-C8 -118°, 0.0
2: C3-C4-C5-C6 -40°; C2-C3-C7-C8 -48°, 6.2
3: C3-C4-C5-C6 -180°; C2-C3-C7-C8 144°, 9.5
4: C3-C4-C5-C6 -29°; C2-C3-C7-C8 55°, 14.5